Enthalpies of homolysis (computed, gas phase, 298.15 K, from a machine-learned potential, ±2 kJ/mol):

Nc1ccc(COC(=O)C=CCl)cc1

bond: radicals formed | enthalpy of homolysis (kJ/mol)
- C-N: amino radical, [NH2] + O=C(C=CCl)OCc1cc[c]cc1 | 438.1
- C-C: Nc1cc[c]cc1 + [CH2]OC(=O)C=CCl | 431.9
- C-O: [CH2]c1ccc(N)cc1 + [O]C(=O)C=CCl | 325.3
- C-O: Nc1ccc(C[O])cc1 + O=[C]C=CCl | 420.5
- C-C: Nc1ccc(CO[C]=O)cc1 + [CH]=CCl | 440.4
- C-Cl: [CH]=CC(=O)OCc1ccc(N)cc1 + chlorine atom, [Cl] | 401.4
- N-H: [NH]c1ccc(COC(=O)C=CCl)cc1 + hydrogen atom, [H] | 383.0
- C-H: Nc1[c]cc(COC(=O)C=CCl)cc1 + hydrogen atom, [H] | 474.1
- C-H: Nc1c[c]c(COC(=O)C=CCl)cc1 + hydrogen atom, [H] | 471.3
- C-H: Nc1ccc([CH]OC(=O)C=CCl)cc1 + hydrogen atom, [H] | 374.8
- C-H: Nc1ccc(COC(=O)[C]=CCl)cc1 + hydrogen atom, [H] | 479.1
- C-H: Nc1ccc(COC(=O)C=[C]Cl)cc1 + hydrogen atom, [H] | 459.6

C=COCC(N)=O

- C-O: vinyl radical, [CH]=C + NC(=O)C[O] | 419.2
- C-O: C=C[O] + [CH2]C(N)=O | 261.9
- C-C: [CH2]OC=C + N[C]=O | 360.4
- C-N: C=COC[C]=O + amino radical, [NH2] | 425.6
- C-H: [CH]=COCC(N)=O + hydrogen atom, [H] | 473.6
- C-H: C=[C]OCC(N)=O + hydrogen atom, [H] | 462.6
- C-H: C=CO[CH]C(N)=O + hydrogen atom, [H] | 384.6
- N-H: C=COCC([NH])=O + hydrogen atom, [H] | 483.3